**Electron affinities of radicals, computed (gas phase, 298.15 K, ±2 kJ/mol)**

| radical | anion | electron affinity (kJ/mol) |
| --- | --- | --- |
| NC1CCCC[N]1 | NC1CCCC[N-]1 | 94.9 |
| [NH]C1CCCCN1 | [NH-]C1CCCCN1 | 100.8 |
| [NH]C1CCCC(c2ccccc2)N1 | [NH-]C1CCCC(c2ccccc2)N1 | 119.2 |
| NC1CCCC(c2ccccc2)[N]1 | NC1CCCC(c2ccccc2)[N-]1 | 130.0 |
| [NH]C1CCCC([N+](=O)[O-])N1 | [NH-]C1CCCC([N+](=O)[O-])N1 | 154.1 |